Bond lengths and angles, computed (gas phase, atoms numbered as in the SMILES, hydrogens last):

CP(C)/C(CC(=O)c1ccsn1)=C(\c1nc(F)n[nH]1)C(C)(C)C

| bond | length (Å) |
| --- | --- |
| C1-P2 | 1.839 |
| P2-C3 | 1.838 |
| P2-C4 | 1.847 |
| C4-C5 | 1.501 |
| C5-C6 | 1.514 |
| C6=O7 | 1.212 |
| C6-C8 | 1.491 |
| C8:C9 | 1.418 |
| C9:C10 | 1.367 |
| C10:S11 | 1.701 |
| S11:N12 | 1.635 |
| C4=C13 | 1.349 |
| C13-C14 | 1.482 |
| C14:N15 | 1.329 |
| N15:C16 | 1.345 |
| C16-F17 | 1.311 |
| C16:N18 | 1.310 |
| N18:N19 | 1.358 |
| C13-C20 | 1.540 |
| C20-C21 | 1.535 |
| C20-C22 | 1.535 |
| C20-C23 | 1.533 |
| N12:C8 | 1.325 |
| N19:C14 | 1.340 |
| C1-H24 | 1.089 |
| C1-H25 | 1.090 |
| C1-H26 | 1.092 |
| C3-H27 | 1.088 |
| C3-H28 | 1.091 |
| C3-H29 | 1.090 |
| C5-H30 | 1.089 |
| C5-H31 | 1.092 |
| C9-H32 | 1.077 |
| C10-H33 | 1.077 |
| N19-H34 | 1.004 |
| C21-H35 | 1.091 |
| C21-H36 | 1.089 |
| C21-H37 | 1.090 |
| C22-H38 | 1.087 |
| C22-H39 | 1.091 |
| C22-H40 | 1.090 |
| C23-H41 | 1.091 |
| C23-H42 | 1.089 |
| C23-H43 | 1.090 |

| angle | value (degrees) |
| --- | --- |
| C1-P2-C3 | 99.4 |
| C1-P2-C4 | 98.3 |
| C3-P2-C4 | 102.3 |
| P2-C4-C5 | 117.8 |
| P2-C4-C13 | 117.6 |
| C5-C4-C13 | 124.5 |
| C4-C5-C6 | 113.0 |
| C5-C6-O7 | 123.6 |
| C5-C6-C8 | 116.7 |
| O7-C6-C8 | 119.8 |
| C6-C8-C9 | 123.7 |
| C6-C8-N12 | 119.9 |
| C9-C8-N12 | 116.4 |
| C8-C9-C10 | 109.8 |

CC(C)CNC(=O)OCCc1ccccc1

| bond | length (Å) |
| --- | --- |
| C1-C2 | 1.522 |
| C2-C3 | 1.522 |
| C2-C4 | 1.527 |
| C4-N5 | 1.448 |
| N5-C6 | 1.352 |
| C6=O7 | 1.212 |
| C6-O8 | 1.353 |
| O8-C9 | 1.433 |
| C9-C10 | 1.521 |
| C10-C11 | 1.504 |
| C11:C12 | 1.394 |
| C12:C13 | 1.391 |
| C13:C14 | 1.390 |
| C14:C15 | 1.392 |
| C15:C16 | 1.390 |
| C16:C11 | 1.396 |
| C1-H17 | 1.092 |
| C1-H18 | 1.090 |
| C1-H19 | 1.089 |
| C2-H20 | 1.093 |
| C3-H21 | 1.093 |
| C3-H22 | 1.090 |
| C3-H23 | 1.090 |
| C4-H24 | 1.092 |
| C4-H25 | 1.089 |
| N5-H26 | 1.003 |
| C9-H27 | 1.087 |
| C9-H28 | 1.088 |
| C10-H29 | 1.090 |
| C10-H30 | 1.090 |
| C12-H31 | 1.083 |
| C13-H32 | 1.081 |
| C14-H33 | 1.081 |
| C15-H34 | 1.081 |
| C16-H35 | 1.083 |

| angle | value (degrees) |
| --- | --- |
| C1-C2-C3 | 111.0 |
| C1-C2-C4 | 109.3 |
| C3-C2-C4 | 111.4 |
| C2-C4-N5 | 114.2 |
| C4-N5-C6 | 120.8 |
| N5-C6-O7 | 125.2 |
| N5-C6-O8 | 110.3 |
| O7-C6-O8 | 124.5 |
| C6-O8-C9 | 114.7 |
| O8-C9-C10 | 111.5 |
| C9-C10-C11 | 110.1 |
| C10-C11-C12 | 121.1 |
| C10-C11-C16 | 120.1 |
| C12-C11-C16 | 118.7 |

COC(=O)[C@@](O)(CCCl)OC

| bond | length (Å) |
| --- | --- |
| C1-O2 | 1.437 |
| O2-C3 | 1.325 |
| C3=O4 | 1.208 |
| C3-C5 | 1.542 |
| C5-O6 | 1.394 |
| C5-C7 | 1.519 |
| C7-C8 | 1.513 |
| C8-Cl9 | 1.785 |
| C5-O10 | 1.400 |
| O10-C11 | 1.418 |
| C1-H12 | 1.083 |
| C1-H13 | 1.086 |
| C1-H14 | 1.086 |
| O6-H15 | 0.966 |
| C7-H16 | 1.087 |
| C7-H17 | 1.089 |
| C8-H18 | 1.088 |
| C8-H19 | 1.085 |
| C11-H20 | 1.085 |
| C11-H21 | 1.089 |
| C11-H22 | 1.094 |

| angle | value (degrees) |
| --- | --- |
| C1-O2-C3 | 114.7 |
| O2-C3-O4 | 124.7 |
| O2-C3-C5 | 112.6 |
| O4-C3-C5 | 122.7 |
| C3-C5-O6 | 107.3 |
| C3-C5-C7 | 112.3 |
| C3-C5-O10 | 109.4 |
| O6-C5-C7 | 109.9 |
| O6-C5-O10 | 112.3 |
| C7-C5-O10 | 105.6 |
| C5-C7-C8 | 111.8 |
| C7-C8-Cl9 | 110.3 |
| C5-O10-C11 | 114.5 |

O/N=C(/CBr)Oc1ccccc1

| bond | length (Å) |
| --- | --- |
| O1-N2 | 1.392 |
| N2=C3 | 1.277 |
| C3-C4 | 1.481 |
| C4-Br5 | 1.949 |
| C3-O6 | 1.354 |
| O6-C7 | 1.388 |
| C7:C8 | 1.386 |
| C8:C9 | 1.389 |
| C9:C10 | 1.391 |
| C10:C11 | 1.390 |
| C11:C12 | 1.390 |
| C12:C7 | 1.386 |
| O1-H13 | 0.960 |
| C4-H14 | 1.082 |
| C4-H15 | 1.085 |
| C8-H16 | 1.080 |
| C9-H17 | 1.081 |
| C10-H18 | 1.080 |
| C11-H19 | 1.081 |
| C12-H20 | 1.081 |

| angle | value (degrees) |
| --- | --- |
| O1-N2-C3 | 111.9 |
| N2-C3-C4 | 117.9 |
| N2-C3-O6 | 127.0 |
| C4-C3-O6 | 114.9 |
| C3-C4-Br5 | 110.4 |
| C3-O6-C7 | 120.1 |
| O6-C7-C8 | 116.0 |
| O6-C7-C12 | 122.4 |
| C8-C7-C12 | 121.6 |
| C7-C8-C9 | 119.1 |
| C8-C9-C10 | 120.4 |
| C9-C10-C11 | 119.6 |
| C10-C11-C12 | 120.7 |
| C11-C12-C7 | 118.7 |

CO[C@@H]1O[C@@H]([C@@](CO)(NO)OC2CCSCC2)[C@@H]1S(=O)(=O)CF

| bond | length (Å) |
| --- | --- |
| C1-O2 | 1.424 |
| O2-C3 | 1.375 |
| C3-O4 | 1.436 |
| O4-C5 | 1.446 |
| C5-C6 | 1.525 |
| C6-C7 | 1.530 |
| C7-O8 | 1.410 |
| C6-N9 | 1.468 |
| N9-O10 | 1.438 |
| C6-O11 | 1.403 |
| O11-C12 | 1.440 |
| C12-C13 | 1.525 |
| C13-C14 | 1.519 |
| C14-S15 | 1.818 |
| S15-C16 | 1.819 |
| C16-C17 | 1.519 |
| C5-C18 | 1.536 |
| C18-S19 | 1.771 |
| S19=O20 | 1.429 |
| S19=O21 | 1.441 |
| S19-C22 | 1.791 |
| C22-F23 | 1.367 |
| C18-C3 | 1.532 |
| C17-C12 | 1.528 |
| C1-H24 | 1.084 |
| C1-H25 | 1.092 |
| C1-H26 | 1.089 |
| C3-H27 | 1.093 |
| C5-H28 | 1.088 |
| C7-H29 | 1.090 |
| C7-H30 | 1.091 |
| O8-H31 | 0.966 |
| N9-H32 | 1.018 |
| O10-H33 | 0.959 |
| C12-H34 | 1.090 |
| C13-H35 | 1.091 |
| C13-H36 | 1.091 |
| C14-H37 | 1.091 |
| C14-H38 | 1.088 |
| C16-H39 | 1.088 |
| C16-H40 | 1.090 |
| C17-H41 | 1.089 |
| C17-H42 | 1.092 |
| C18-H43 | 1.089 |
| C22-H44 | 1.084 |
| C22-H45 | 1.090 |

| angle | value (degrees) |
| --- | --- |
| C1-O2-C3 | 111.8 |
| O2-C3-O4 | 113.4 |
| O2-C3-C18 | 115.2 |
| O4-C3-C18 | 91.2 |
| C3-O4-C5 | 92.5 |
| O4-C5-C6 | 111.5 |
| O4-C5-C18 | 90.7 |
| C6-C5-C18 | 115.7 |
| C5-C6-C7 | 110.8 |
| C5-C6-N9 | 110.2 |
| C5-C6-O11 | 105.7 |
| C7-C6-N9 | 109.5 |
| C7-C6-O11 | 114.5 |
| N9-C6-O11 | 106.0 |